**Isomers (computed, gas phase, 298.15 K)**

**C10H13NO2S (±0.03 eV)**

| isomer | ΔH relative to the lowest isomer listed (eV) |
| --- | --- |
| NCCC(=O)SCOc1ccccc1 | 0.379 |
| NCCSC(=O)COc1ccccc1 | 0.373 |
| O=C(Cc1ccncc1)SCCCO | 0.000 |

**C6H6F2O3 (±0.009 eV)**

| isomer | ΔH relative to the lowest isomer listed (eV) |
| --- | --- |
| O=C/C=C\C(=O)OCC(F)F | 0.105 |
| O=C/C=C/C(=O)OCC(F)F | 0.000 |

**C7H13NO2S2 (±0.01 eV)**

| isomer | ΔH relative to the lowest isomer listed (eV) |
| --- | --- |
| NS(=O)(=O)[C@@H]1CC[C@H]2CCS[C@@H]21 | 0.344 |
| NS(=O)(=O)[C@@H]1CC[C@@H]2CCS[C@H]21 | 0.306 |
| NS(=O)(=O)[C@@H]1CC[C@@H]2CCS[C@@H]21 | 0.070 |
| NS(=O)(=O)[C@@H]1CC[C@H]2CCS[C@H]21 | 0.000 |

**C10H15NO (±0.01 eV)**

| isomer | ΔH relative to the lowest isomer listed (eV) |
| --- | --- |
| C#CC[C@@H]1CC[C@H](N(C)C)C1=O | 0.014 |
| C#CC[C@@H]1CC[C@@H](N(C)C)C1=O | 0.000 |

**C7H9ClO2 (±0.009 eV)**

| isomer | ΔH relative to the lowest isomer listed (eV) |
| --- | --- |
| C=CCOC(=O)/C=C\CCl | 0.057 |
| C=CCOC(=O)/C=C/CCl | 0.000 |

**C14H14O2 (±0.03 eV)**

| isomer | ΔH relative to the lowest isomer listed (eV) |
| --- | --- |
| C#C[C@@H](/C=C/c1ccc(OC)cc1)OC=C | 3.376 |
| C#CC/C=C\O[C@@H](C=C)Oc1ccccc1 | 3.190 |
| COc1ccc(/C=C(\C)c2ccco2)cc1 | 0.911 |
| COCc1ccc(Oc2ccccc2)cc1 | 0.510 |
| OCCc1cccc(Oc2ccccc2)c1 | 0.000 |